# Proton affinities, calculated (isolated molecules, 298.15 K, ±0.4 kcal/mol)

## N#CCCCCl

ion formed: atom; proton affinity (kcal/mol)
[NH+]#CCCCCl: N; 190.3

## N#CCCCO

[NH+]#CCCCO: N; 195.8
N#CCCC[OH2+]: O; 189.4

## N#CCCF

[NH+]#CCCF: N; 185.4

## N#CCCS

[NH+]#CCCS: N; 188.7
N#CCC[SH2+]: S; 181.1